## Enthalpies of homolysis of C=CC1CC(C(N)=O)N1, computed (isolated molecules, 298.15 K, ±2 kJ/mol)

bond	radicals formed	enthalpy of homolysis (kJ/mol)
C-H	C=C[C]1CC(C(N)=O)N1 + [H]	335.4
C-C	C=CC1C[CH]N1 + N[C]=O	359.8
C-H	C=CC1C[C](C(N)=O)N1 + [H]	370.1
N-H	C=CC1CC(C(N)=O)[N]1 + [H]	404.1
C-C	[CH]=C + NC(=O)C1C[CH]N1	410.9
C-N	C=CC1CC([C]=O)N1 + [NH2]	423.2
C-H	C=CC1[CH]C(C(N)=O)N1 + [H]	427.7
C-H	C=[C]C1CC(C(N)=O)N1 + [H]	455.5
C-H	[CH]=CC1CC(C(N)=O)N1 + [H]	465.6
N-H	C=CC1CC(C([NH])=O)N1 + [H]	483.1